**Enthalpies of isomers (computed, isolated molecules, 298.15 K)**

C4H5BrO2S (±0.008 eV):

isomer                    ΔH relative to the lowest isomer listed (eV)
O=C1OC[C@@H](Br)[C@@H]1S  0.000
O=C1OC[C@@H](Br)[C@H]1S   0.039

C13H11NO (±0.03 eV):

isomer                     ΔH relative to the lowest isomer listed (eV)
O=C(Nc1ccccc1)c1ccccc1     0.000
C=Cc1ccc(C(N)=O)c2ccccc12  0.180
Cc1ccccc1C(=O)c1cccnc1     0.604
C(=N\c1ccccc1)/Oc1ccccc1   1.135
C=Cc1ccc(Oc2cccnc2)cc1     1.588
C=Cc1cc(/C=N/O)cc2ccccc12  2.219

C7H16ClN3O2Si (±0.01 eV):

isomer                                          ΔH relative to the lowest isomer listed (eV)
C[Si](C)(C)[C@@H]1N[C@@H](O)N(C(N)=O)[C@@H]1Cl  0.000
C[Si](C)(C)[C@@H]1N[C@H](O)N(C(N)=O)[C@@H]1Cl   0.024
C[Si](C)(C)[C@@H]1N[C@@H](O)N(C(N)=O)[C@H]1Cl   0.053
C[Si](C)(C)[C@@H]1N[C@H](O)N(C(N)=O)[C@H]1Cl    0.054

C4H7NO3S (±0.018 eV):

isomer                         ΔH relative to the lowest isomer listed (eV)
O=C(O)CC(=O)NCS                0.000
NC(=O)COC(=O)CS                0.305
N[C@@H](S)C(=O)OCC=O           1.345
CS(=O)(=O)OCCC#N               1.529
CS(=O)(=O)[C@@H]1CC(=O)N1      1.672
CS(=O)(=O)C[C@@H](O)C#N        1.755
C[S@@](=O)[N@]1C[C@@H]1C(=O)O  2.237
C[S@@](=O)C(=O)C(=O)CN         2.493

C5H10O2Si (±0.008 eV):

isomer                        ΔH relative to the lowest isomer listed (eV)
O=C[C@@H](C[SiH3])[C@@H]1CO1  0.000
O=C[C@@H](C[SiH3])[C@H]1CO1   0.008

C12H16N2O3 (±0.012 eV):

isomer                                                    ΔH relative to the lowest isomer listed (eV)
N#C[C@@H]1[C@@H]2OCC[C@@H]2O[C@H]1/N=C/[C@H]1C[C@H]1CO    0.000
N#C[C@@H]1[C@@H]2OCC[C@@H]2O[C@H]1/N=C/[C@H]1C[C@@H]1CO   0.065
N#C[C@@H]1[C@@H]2OCC[C@@H]2O[C@@H]1/N=C\[C@@H]1C[C@H]1CO  0.164
N#C[C@@H]1[C@@H]2OCC[C@@H]2O[C@H]1/N=C\[C@H]1C[C@H]1CO    0.238

C18H33N3O2 (±0.04 eV):

isomer                                                   ΔH relative to the lowest isomer listed (eV)
CC(=O)N[C@@H]1CN[C@@H](CCC[C@H]2CCCCC[C@@H]2NC(C)=O)C1   0.000
CC[C@@H]1CNCC[C@@H]1OC(=O)[C@H]1CC[C@@H]2CNCCN[C@H]2CC1  1.163

C15H18N2 (±0.012 eV):

isomer                                 ΔH relative to the lowest isomer listed (eV)
CN(C)[C@@H]1CCC=C[C@H]1c1ccc(C#N)cc1   0.000
CN(C)[C@@H]1CCC=C[C@@H]1c1ccc(C#N)cc1  0.065